**Bonds broken and formed (computed, isolated molecules, 298.15 K, bond dissociation enthalpies in kJ/mol, ±3 kJ/mol)**

O=CCCCc1ccccc1 + ClCl → Cl + O=CCC(Cl)Cc1ccccc1; broken H-C in O=CCCCc1ccccc1 414.9, Cl-Cl in ClCl 242.0; formed H-Cl in Cl 431.1, C-Cl in O=CCC(Cl)Cc1ccccc1 352.8; ΔH 656.9 - 783.9 = -127.0 kJ/mol

CS(=O)(=O)c1ccc2cccc(N)c2c1 + ClCl → CS(=O)(=O)c1cc2c(N)cccc2cc1Cl + Cl; broken C-H in CS(=O)(=O)c1ccc2cccc(N)c2c1 479.0, Cl-Cl in ClCl 242.0; formed C-Cl in CS(=O)(=O)c1cc2c(N)cccc2cc1Cl 397.6, H-Cl in Cl 431.1; ΔH 721.0 - 828.7 = -107.7 kJ/mol